# Calculated geometry (isolated molecules, Å, at the energy minimum)

36
C12H13BrN2O8
C -1.9457 5.1010 -1.1174
H -3.3008 4.5973 -2.7064
H -0.1102 1.8562 0.9791
H -4.1057 4.6759 -1.1079
C 2.4065 -4.8043 4.5999
H -1.3534 2.7352 -2.7377
C 1.3797 -2.2084 -0.4908
C 1.2029 -1.6220 -2.6475
O 2.6717 -4.1989 3.3259
O -2.8987 3.0491 -1.3880
N 0.1971 -0.1304 -0.8452
C -1.0907 1.8542 0.5043
H -1.7034 6.0503 -1.5792
O -0.9414 4.1785 -1.3233
O 1.9741 -3.3283 1.4720
C 1.2986 -2.2607 0.9396
O -0.2002 0.8545 -2.8608
H 1.9398 -4.0841 5.2654
C 1.5824 -3.7736 2.7067
C -1.5360 2.9113 -1.6801
O 0.7435 -1.4188 1.6053
H -1.6096 2.7597 0.7979
C -3.1967 4.4087 -1.6325
H 1.7513 -5.6619 4.4755
H 0.9666 -1.0954 -3.5511
N -0.9702 1.8510 -0.9463
C 1.8734 -2.7981 -2.5152
C 0.8756 -1.2301 -1.3166
O 0.4595 -3.8204 3.1014
H -1.6690 0.9997 0.8539
H 2.3106 -3.4602 -3.2399
Br -2.1371 5.5503 0.8017
H 0.0822 -0.1118 0.1577
H 3.3745 -5.1095 4.9776
O 1.9954 -3.1781 -1.2280
C -0.3166 0.8618 -1.6500

Structure: COC(=O)OC(=O)c1occc1NC(=O)N(C)[C@H]1OC[C@@H](Br)O1

33
C12H10F2N4O5
C 1.1409 0.8900 0.2896
C 2.2704 0.4849 -0.3634
C 1.8271 -1.8341 -1.1112
O -0.7878 2.4086 1.3970
H -0.0916 -0.7957 -1.2006
H -1.6381 -4.5768 -2.9121
H 4.0547 1.6504 -1.0721
C -0.1904 -2.8819 -1.6887
F -2.5198 -4.6242 -1.1327
C 1.7271 -4.0305 -1.6624
H 3.6146 -1.0430 -0.7253
C 2.4525 2.7089 -0.0479
H -3.5052 2.4469 4.0828
H 0.2912 0.3523 0.6604
H -4.7162 2.6682 2.7873
C 0.3432 3.1120 1.0817
O 0.5036 4.2796 1.2497
C -1.5613 2.8999 2.4239
H 2.2424 -4.9700 -1.8101
C 0.4522 -1.7185 -1.3045
N 2.4717 -3.0044 -1.2984
C -2.2027 -3.9385 -2.2432
C 3.0996 1.6370 -0.5764
N 2.6379 -0.8030 -0.7496
H -3.7057 4.0405 3.3265
O -1.1448 3.4323 3.4025
N 1.2523 2.2649 0.4753
F -3.3439 -3.5387 -2.8119
H 2.7083 3.7505 0.0063
O -1.5295 -2.7843 -1.8981
N 0.4054 -4.0497 -1.8659
O -2.8127 2.5982 2.1309
C -3.7452 2.9681 3.1607

Structure: COC(=O)OC(=O)n1ccc(Nc2cc(OC(F)F)ncn2)c1

41
C11H17FN6O6
C 1.0873 -0.9960 -0.6337
H -0.0127 2.8735 -0.0922
H -0.4780 -2.2759 -0.3460
C 0.0705 0.8457 0.7932
C -5.3374 -1.5045 -0.0382
C 0.1972 0.2483 -0.6096
H -1.6430 1.1297 -1.2387
C -3.3075 -0.6224 -0.7205
O -1.9843 -0.7853 -0.5797
H 2.3470 1.7410 -0.3916
H 0.9855 0.0779 3.1487
H 0.7510 0.9699 -1.2114
O -3.8490 0.2230 -1.3776
N 1.1074 1.6863 1.3585
F 0.8969 -1.7197 2.2605
H -5.6745 -2.3133 0.5982
N 4.7321 1.3713 -0.5255
C -1.1570 0.1570 -1.3128
H -0.4151 -0.9698 3.5713
O 3.2782 1.0092 1.2842
H 2.6656 2.9430 0.8891
N -0.5706 0.0676 1.8182
C -0.0950 2.3319 0.8450
H -0.5930 -1.2410 -2.8545
H 1.0857 -2.9876 -0.4347
H -0.7370 2.7678 1.5963
N 6.1507 -0.2181 -0.0506
C -1.0545 -0.2603 -2.7644
O 2.2962 -0.8604 -0.6922
O -3.9040 -1.5579 0.0101
H -5.6826 -1.6462 -1.0581
H -1.3450 -0.4773 1.4760
H -2.0431 -0.2784 -3.2164
C 4.3279 0.7567 0.5509
C 2.3439 1.9234 0.6831
N 0.4827 -2.2067 -0.6299
N 5.8800 0.6994 -0.8514
H -0.4448 0.4617 -3.3064
C 0.2206 -0.5932 2.7746
H -5.6890 -0.5469 0.3344
O 5.1109 -0.2232 0.9439

Structure: COC(=O)O[C@H](C)[C@H](C(N)=O)[C@]1(NCF)C[N@]1COc1nnno1

41
C11H17FN6O6
C 0.3052 2.1222 -0.6268
C -0.1139 3.2425 -2.6109
N 3.3241 -0.4011 0.6588
H 0.7440 -0.9495 -1.3406
C 1.0169 -0.6728 1.4875
N -4.0152 2.5198 -0.6076
N -1.2730 -1.3346 0.7707
C -2.9017 0.7540 -0.7206
H -0.8877 -3.4744 0.5370
H -0.3528 0.9350 1.4149
H 0.7166 -0.8976 2.5116
O 0.6108 2.2110 -1.9139
H 1.1646 2.7636 2.0243
H 1.3680 -3.6748 -0.4859
O -3.5719 0.6613 0.4075
O 2.7872 -2.2006 1.9159
C 2.4603 -1.1579 1.3784
C -0.6577 -2.6166 1.1569
C -2.0934 -1.4413 -0.4037
H -1.1818 3.0685 -2.5195
H 2.9787 0.3207 0.0518
N -4.3236 1.9070 0.4316
F -0.1281 -3.6595 -1.8225
C 0.1778 -1.5520 0.5616
H -0.5992 -2.8038 2.2184
O -0.4713 2.8103 -0.0237
O -2.0818 -0.1877 -1.1167
H 1.7143 -2.9165 -2.0758
H 1.2101 1.4917 3.2442
C 0.7197 0.8048 1.2832
O 1.0181 1.1084 -0.1065
N 0.7008 -1.7522 -0.7379
C 1.0019 -3.0071 -1.2611
H -3.1105 -1.6817 -0.1026
H 4.2326 -0.7937 0.4867
N -3.1241 1.8488 -1.3932
H 0.1426 4.2149 -2.1999
H 0.2095 3.1649 -3.6420
H -1.7248 -2.1543 -1.1384
H 2.5430 1.6439 2.0953
C 1.4657 1.7363 2.2136

Structure: COC(=O)O[C@H](C)[C@H](C(N)=O)[C@@]1(NCF)C[N@]1COc1nnno1